Reaction thermochemistry, computed (isolated molecules, 298.15 K, ±3 kJ/mol)

reaction                                                                                                 heat of reaction (kJ/mol)  Gibbs energy of reaction (kJ/mol)
CN(C)c1ncc(C#N)cn1 + methane, C ⇌ hydrogen cyanide, C#N + Cc1cnc(N(C)C)nc1                               39.7                       37.7
CN(C)c1ncc(C#N)cn1 + water, O ⇌ CN(C)c1ncc(C(N)=O)cn1                                                    -74.6                      -26.6
CN(C)c1ncc(C#N)cn1 + chlorine, ClCl ⇌ CN(C)c1ncc(C#N)c(Cl)n1 + hydrogen chloride, Cl                     -126.2                     -123.2
CN(C)c1ncc(C#N)cn1 + chlorine, ClCl ⇌ CN(CCl)c1ncc(C#N)cn1 + hydrogen chloride, Cl                       -128.9                     -121.4
CN(C)c1ncc(C#N)cn1 + nitric acid, O[N+](=O)[O-] ⇌ CN(C)c1ncc(C#N)c([N+](=O)[O-])n1 + water, O            -96.8                      -90.8
CN(C)c1ncc(C(=O)O)cn1 + methylamine, CN ⇌ CNC(=O)c1cnc(N(C)C)nc1 + water, O                              -20.5                      -17.9
CN(C)c1ncc(C(=O)O)cn1 ⇌ CN(C)c1ncccn1 + carbon dioxide, O=C=O                                            -12.2                      -55.3
CN(C)c1ncc(C(=O)O)cn1 + chlorine, ClCl ⇌ CN(CCl)c1ncc(C(=O)O)cn1 + hydrogen chloride, Cl                 -129.8                     -122.7
CN(C)c1ncc(C(=O)O)cn1 + nitric acid, O[N+](=O)[O-] ⇌ CN(C)c1ncc(C(=O)O)c([N+](=O)[O-])n1 + water, O      -97.3                      -91.8
CN(C)c1ncc(C(=O)O)cn1 + chlorine, ClCl ⇌ CN(C)c1ncc(C(=O)O)c(Cl)n1 + hydrogen chloride, Cl               -113.1                     -110.4
CN(C)c1ncc(C(=O)O)cn1 + methane, C ⇌ Cc1cnc(N(C)C)nc1 + formic acid, O=CO                                48.2                       38.6
CN(C)c1ncc(C(=O)O)cn1 + methanol, CO ⇌ COC(=O)c1cnc(N(C)C)nc1 + water, O                                 -20.2                      -15.2
CN(C)c1ncc(C(F)(F)F)cn1 + nitric acid, O[N+](=O)[O-] ⇌ CN(C)c1ncc(C(F)(F)F)c([N+](=O)[O-])n1 + water, O  -95.9                      -90.1
CN(C)c1ncc(C(F)(F)F)cn1 + chlorine, ClCl ⇌ CN(C)c1ncc(C(F)(F)F)c(Cl)n1 + hydrogen chloride, Cl           -123.0                     -119.8
CN(C)c1ncc(C(F)(F)F)cn1 + chlorine, ClCl ⇌ CN(CCl)c1ncc(C(F)(F)F)cn1 + hydrogen chloride, Cl             -130.5                     -123.0
CN(C)c1ncc(C(F)(F)F)cn1 + methane, C ⇌ Cc1cnc(N(C)C)nc1 + fluoroform, FC(F)F                             22.1                       14.0